Calculated positions (Å), relaxed molecules. Atoms in the order of the SMILES, hydrogens last

O=C(O)[C@@H](N[N+](=O)[O-])C(F)F

Bonds of each atom but hydrogen, with their lengths:
O1: C2 1.196
C2: O1 1.196, O3 1.341, C4 1.524
O3: C2 1.341, H12 0.967
C4: C2 1.524, N5 1.437, C9 1.522, H13 1.088
N5: C4 1.437, N6 1.396, H14 1.011
N6: N5 1.396, O7 1.212, O8 1.216
O7: N6 1.212
O8: N6 1.216
C9: C4 1.522, F10 1.345, F11 1.359, H15 1.087
F10: C9 1.345
F11: C9 1.359

Angles: O1–C2–O3 125°, O1–C2–C4 124°, O3–C2–C4 111°, C2–C4–N5 112°, C2–C4–C9 110°, N5–C4–C9 109°, C4–N5–N6 115°, N5–N6–O7 116°, N5–N6–O8 117°, O7–N6–O8 127°, C4–C9–F10 110°, C4–C9–F11 109°, F10–C9–F11 108°

15
O=C(O)[C@@H](N[N+](=O)[O-])C(F)F
O 0.726 1.680 -0.896
C 0.349 1.236 0.149
O 0.355 1.901 1.314
C -0.198 -0.174 0.333
N -0.342 -0.869 -0.917
N -1.306 -0.334 -1.774
O -1.178 -0.616 -2.946
O -2.201 0.313 -1.264
C 0.725 -0.980 1.235
F 0.189 -2.188 1.487
F 1.908 -1.180 0.596
H 0.712 2.782 1.139
H -1.167 -0.110 0.823
H 0.506 -0.988 -1.455
H 0.922 -0.473 2.176

OCCc1ccnc(CF)n1

Bonds of each atom but hydrogen, with their lengths:
O1: C2 1.409, H12 0.965
C2: O1 1.409, C3 1.524, H13 1.088, H14 1.095
C3: C2 1.524, C4 1.502, H15 1.093, H16 1.092
C4: C3 1.502, C5 1.391, N11 1.340
C5: C4 1.391, C6 1.385, H17 1.080
C6: C5 1.385, N7 1.334, H18 1.082
N7: C6 1.334, C8 1.333
C8: N7 1.333, C9 1.505, N11 1.328
C9: C8 1.505, F10 1.372, H19 1.090, H20 1.090
F10: C9 1.372
N11: C4 1.340, C8 1.328

Angles: O1–C2–C3 113°, C2–C3–C4 113°, C3–C4–C5 122°, C3–C4–N11 117°, C5–C4–N11 120°, C4–C5–C6 117°, C5–C6–N7 123°, C6–N7–C8 115°, N7–C8–C9 115°, N7–C8–N11 127°, C9–C8–N11 118°, C8–C9–F10 112°, C4–N11–C8 117°

20
OCCc1ccnc(CF)n1
O 2.192 -0.913 1.518
C 1.425 -1.933 0.920
C 1.062 -1.622 -0.527
C 0.063 -0.509 -0.667
C -0.792 -0.411 -1.760
C -1.660 0.668 -1.796
N -1.698 1.591 -0.834
C -0.843 1.405 0.171
C -0.899 2.460 1.243
F 0.023 2.227 2.232
N 0.028 0.412 0.306
H 1.631 -0.128 1.513
H 2.032 -2.836 0.950
H 0.512 -2.125 1.493
H 1.975 -1.336 -1.056
H 0.670 -2.514 -1.019
H -0.779 -1.148 -2.549
H -2.350 0.802 -2.619
H -1.895 2.476 1.686
H -0.699 3.435 0.798

O=C(/C=C\[C@@H](O)Cc1ccccc1)c1ccco1

Bonds of each atom but hydrogen, with their lengths:
O1: C2 1.224
C2: O1 1.224, C3 1.475, C14 1.468
C3: C2 1.475, C4 1.341, H19 1.079
C4: C3 1.341, C5 1.493, H20 1.085
C5: C4 1.493, O6 1.423, C7 1.537, H21 1.093
O6: C5 1.423, H22 0.962
C7: C5 1.537, C8 1.502, H23 1.089, H24 1.091
C8: C7 1.502, C9 1.397, C13 1.394
C9: C8 1.397, C10 1.388, H25 1.083
C10: C9 1.388, C11 1.393, H26 1.082
C11: C10 1.393, C12 1.389, H27 1.081
C12: C11 1.389, C13 1.394, H28 1.081
C13: C8 1.394, C12 1.394, H29 1.082
C14: C2 1.468, C15 1.364, O18 1.366
C15: C14 1.364, C16 1.423, H30 1.075
C16: C15 1.423, C17 1.359, H31 1.075
C17: C16 1.359, O18 1.352, H32 1.074
O18: C14 1.366, C17 1.352

Angles: O1–C2–C3 124°, O1–C2–C14 119°, C3–C2–C14 117°, C2–C3–C4 124°, C3–C4–C5 127°, C4–C5–O6 106°, C4–C5–C7 111°, O6–C5–C7 111°, C5–C7–C8 110°, C7–C8–C9 120°, C7–C8–C13 121°, C9–C8–C13 119°, C8–C9–C10 121°, C9–C10–C11 120°, C10–C11–C12 120°, C11–C12–C13 120°, C8–C13–C12 121°, C2–C14–C15 131°, C2–C14–O18 119°, C15–C14–O18 110°, C14–C15–C16 106°, C15–C16–C17 106°, C16–C17–O18 111°, C14–O18–C17 107°

32
O=C(/C=C\[C@@H](O)Cc1ccccc1)c1ccco1
O -0.328 -0.989 -1.175
C -1.495 -1.290 -0.962
C -2.292 -0.740 0.151
C -1.905 0.299 0.906
C -0.630 1.069 0.802
O -0.901 2.348 1.363
C 0.503 0.361 1.561
C 1.791 1.118 1.405
C 2.537 0.981 0.232
C 3.702 1.712 0.046
C 4.137 2.599 1.028
C 3.401 2.746 2.197
C 2.233 2.008 2.383
C -2.160 -2.247 -1.854
C -1.694 -2.921 -2.944
C -2.780 -3.708 -3.420
C -3.822 -3.454 -2.586
O -3.468 -2.570 -1.626
H -3.254 -1.194 0.333
H -2.569 0.644 1.691
H -0.334 1.162 -0.246
H -0.080 2.849 1.346
H 0.606 -0.645 1.157
H 0.219 0.291 2.612
H 2.194 0.293 -0.531
H 4.273 1.592 -0.865
H 5.044 3.169 0.882
H 3.733 3.430 2.965
H 1.665 2.117 3.298
H -0.697 -2.846 -3.338
H -2.790 -4.371 -4.266
H -4.835 -3.809 -2.546

C[Si](C)(C)/C(O)=C/C(=O)C[SiH3]

Bonds of each atom but hydrogen, with their lengths:
C1: Si2 1.863, H12 1.090, H13 1.091, H14 1.090
Si2: C1 1.863, C3 1.864, C4 1.862, C5 1.894
C3: Si2 1.864, H15 1.090, H16 1.091, H17 1.090
C4: Si2 1.862, H18 1.090, H19 1.091, H20 1.090
C5: Si2 1.894, O6 1.340, C7 1.363
O6: C5 1.340, H21 0.991
C7: C5 1.363, C8 1.450, H22 1.081
C8: C7 1.450, O9 1.239, C10 1.498
O9: C8 1.239
C10: C8 1.498, Si11 1.885, H23 1.092, H24 1.089
Si11: C10 1.885, H25 1.474, H26 1.475, H27 1.475

Angles: C1–Si2–C3 111°, C1–Si2–C4 111°, C1–Si2–C5 107°, C3–Si2–C4 111°, C3–Si2–C5 109°, C4–Si2–C5 107°, Si2–C5–O6 114°, Si2–C5–C7 125°, O6–C5–C7 122°, C5–C7–C8 122°, C7–C8–O9 122°, C7–C8–C10 118°, O9–C8–C10 120°, C8–C10–Si11 111°

27
C[Si](C)(C)/C(O)=C/C(=O)C[SiH3]
C 0.273 1.218 3.211
Si 0.028 1.458 1.380
C 1.608 1.990 0.546
C -1.354 2.662 1.050
C -0.500 -0.212 0.659
O -1.631 -0.692 1.193
C 0.175 -0.888 -0.313
C -0.297 -2.160 -0.824
O -1.334 -2.687 -0.396
C 0.477 -2.816 -1.926
Si -0.006 -2.109 -3.605
H 1.090 0.526 3.413
H 0.503 2.166 3.700
H -0.632 0.813 3.665
H 2.413 1.277 0.722
H 1.930 2.957 0.935
H 1.474 2.096 -0.531
H -1.494 2.818 -0.020
H -1.144 3.630 1.508
H -2.291 2.287 1.462
H -1.809 -1.555 0.740
H 1.083 -0.463 -0.717
H 1.549 -2.658 -1.793
H 0.262 -3.884 -1.923
H -1.456 -2.267 -3.816
H 0.734 -2.826 -4.660
H 0.345 -0.677 -3.658